## Acidities (computed, isolated molecules, 298.15 K, from a machine-learned potential, ±2 kJ/mol)

### C#CCC=Cc1cccc(Cl)c1

| ion formed | atom | deprotonation enthalpy (kJ/mol) |
| --- | --- | --- |
| [C-]#CCC=Cc1cccc(Cl)c1 | C | 1563 |

### C=CC=CC=CCC(C)=O

| ion formed | atom | deprotonation enthalpy (kJ/mol) |
| --- | --- | --- |
| C=CC=CC=C[CH-]C(C)=O | C | 1430 |
| C=CC=CC=CCC([CH2-])=O | C | 1513 |